Heats of reaction, computed (isolated molecules, 298.15 K, ±0.5 kcal/mol)

reaction: type, reaction enthalpy (kcal/mol), ΔG (kcal/mol)
O=C1C=CCC(O)C1 + hydrogen ([H][H]) ⇌ O=C1CCCC(O)C1: hydrogenation of the C=C bond, -25.6, -16.7